**Tautomers, calculated (gas phase, 298.15 K, ±1.5 kJ/mol)**

tautomer A                 tautomer B                    ΔH (A to B) (kJ/mol)  ΔG (A to B) (kJ/mol)  B at equilibrium (%)
O=c1cc(S)cc[nH]1           OC1=CC(=S)CC=N1               101                   100                   <1
O=c1cc(S)cc[nH]1           OC1=NC=CC(=S)C1               81                    80                    <1
O=c1cc(S)cc[nH]1           O=C1CC(=S)CC=N1               108                   107                   <1
O=c1cc(S)cc[nH]1           Oc1cc(=S)cc[nH]1              49                    50                    <1
2-pyridone, O=c1cccc[nH]1  2-hydroxypyridine, Oc1ccccn1  -3                    -3                    75
O=c1ccoc(S)c1              Oc1ccoc(=S)c1                 2                     4                     18
O=c1ccoc(S)c1              O=C1C=COC(=S)C1               18                    18                    <1
C=CCNC(=O)O                C=CCN=C(O)O                   83                    84                    <1
C=CN(C(N)=O)C(=O)O         C=CN(C(=N)O)C(=O)O            66                    67                    <1
C=CNC(=O)O                 C=CN=C(O)O                    81                    81                    <1
C=CNC(=O)O                 CC=NC(=O)O                    23                    21                    <1
CC(=O)CNC(=O)O             CC(O)=CNC(=O)O                31                    39                    <1
CC(=O)CNC(=O)O             CC(O)=CN=C(O)O                107                   112                   <1
CC(=O)CNC(=O)O             C=C(O)CN=C(O)O                132                   137                   <1
CC(=O)CNC(=O)O             CC(=O)CN=C(O)O                81                    88                    <1
CC(=O)N(F)C(=O)O           C=C(O)N(F)C(=O)O              88                    90                    <1